**Proton affinities, calculated (isolated molecules, 298.15 K, ±0.5 kcal/mol)**

O=CC(O)=CC(=O)Cc1ccc([N+](=O)[O-])cc1:

ion formed,atom,proton affinity (kcal/mol)
O=CC(O)=CC(=[OH+])Cc1ccc([N+](=O)[O-])cc1,O,199.1

O=CCC(=O)C=C(O)B(O)O:

ion formed,atom,proton affinity (kcal/mol)
O=CCC(=[OH+])C=C(O)B(O)O,O,208.6
O=C(C=C(O)B(O)O)CC=[OH+],O,192.2
O=CCC(=O)C=C(O)B(O)[OH2+],O,181.1

O=CCC(=O)C=C(O)[SiH3]:

ion formed,atom,proton affinity (kcal/mol)
O=CCC(=[OH+])C=C(O)[SiH3],O,206.3